Geometry and vibrations (computed, gas phase, Å, at the energy minimum):

CC(=O)CCC(=O)N(C)CCC(=O)O, C9H15NO4

29
CC(=O)CCC(=O)N(C)CCC(=O)O C9H15NO4
C -1.9875 -0.3981 -0.9088
H -1.5719 -0.0210 1.1371
C -1.9118 0.5463 0.2720
C -0.9595 1.7258 -0.0069
C 1.4396 -2.0629 1.0863
H -3.5079 0.7124 -1.9499
C -2.6369 0.0962 -2.1652
H 2.7260 0.3345 -0.9996
C 2.3722 -0.0622 -0.0525
O -1.4996 -1.5133 -0.8491
H 1.1256 -1.5371 -1.0023
C 1.1199 0.9538 1.8649
C 0.3594 1.1609 -0.4899
O 2.1978 -2.2373 2.0052
N 1.2860 0.7881 0.4269
H 2.7466 -2.1121 -0.5765
H 0.7245 1.9388 2.0940
H -0.8769 2.3346 0.8891
H 2.0970 0.8677 2.3311
H -0.3774 -2.0731 0.4260
H 0.4739 0.1917 2.3026
H 3.1746 -0.0278 0.6807
H -2.9056 -0.7438 -2.7978
H -2.9094 0.9348 0.4812
H -1.3466 2.3457 -0.8120
O 0.1292 -2.2976 1.2306
H -1.8990 0.7107 -2.6842
O 0.5123 0.9505 -1.6895
C 1.9053 -1.5060 -0.2436

Frequencies (harmonic, cm-1): 26, 70, 77, 90, 99, 109, 123, 133, 155, 174, 180, 210, 276, 347, 406, 424, 439, 460, 495, 530, 582, 594, 605, 712, 726, 742, 772, 839, 860, 896, 927, 942, 979, 999, 1028, 1054, 1058, 1070, 1131, 1150, 1167, 1196, 1215, 1248, 1275, 1277, 1326, 1345, 1358, 1371, 1382, 1397, 1406, 1448, 1472, 1475, 1479, 1493, 1494, 1498, 1503, 1514, 1538, 1702, 1750, 1817, 3045, 3045, 3058, 3075, 3088, 3090, 3118, 3124, 3125, 3133, 3145, 3150, 3157, 3166, 3516
Zero-point energy: 638 kJ/mol
Entropy at 298.15 K (vibrations below 60 cm^-1 counted as 60): 515.9 J/(mol K)
Rotational constants (GHz): 1.020, 0.554, 0.471

C#C[C@H]1Cc2nncnc21, C7H5N3

15
C#C[C@H]1Cc2nncnc21 C7H5N3
C -0.4743 -0.1359 1.0842
C -0.1396 -0.7966 -0.9106
C 2.2820 -0.1947 -1.3715
C -1.2786 2.2700 1.8707
C -0.9095 1.1743 1.5321
H -0.2803 -0.7942 1.9304
N 1.8944 0.1734 -0.1190
N 0.2810 -1.1372 -2.1021
C 0.6459 -0.1668 0.0491
H 3.3024 0.0312 -1.6450
H -1.7359 -1.8196 0.2349
H -1.5985 3.2352 2.1758
H -2.1937 -0.2053 -0.3734
N 1.5777 -0.8027 -2.3219
C -1.3731 -0.8310 -0.0337

Frequencies (harmonic, cm-1): 74, 115, 228, 250, 313, 374, 430, 512, 535, 628, 659, 661, 690, 773, 789, 822, 913, 953, 962, 987, 1053, 1107, 1163, 1180, 1193, 1219, 1259, 1309, 1381, 1423, 1468, 1604, 1640, 2180, 3086, 3093, 3158, 3211, 3462
Zero-point energy: 280 kJ/mol
Entropy at 298.15 K (vibrations below 60 cm^-1 counted as 60): 367.9 J/(mol K)
Rotational constants (GHz): 3.202, 1.042, 0.862

NS(=O)(=O)[C@H]1CC[C@H]2C[C@H](F)S[C@@H]2S1, C7H12FNO2S3

26
NS(=O)(=O)[C@H]1CC[C@H]2C[C@H](F)S[C@@H]2S1 C7H12FNO2S3
F 3.2420 2.5896 -0.1673
H 0.4946 -0.2063 -2.5094
C 0.1075 -1.5989 -0.9347
C -0.3324 -1.7454 0.5268
H -2.0553 -1.2631 2.8781
C 1.1084 2.1858 -1.1093
O -2.5032 -0.2783 0.4136
H 1.8053 3.9644 -0.0098
H 1.9623 0.3183 -0.5398
O -2.6679 -2.7143 -0.0735
H -0.1059 -2.7580 0.8652
S 0.5278 -0.6602 1.6943
C 1.8932 2.8811 -0.0118
H 1.6443 2.2730 -2.0536
C 0.1026 -0.1736 -1.4917
H 0.1290 2.6573 -1.2128
C 0.3745 0.8779 0.7582
S -2.1243 -1.6294 0.6780
H -0.9167 0.2123 -1.5442
H -0.5299 -2.2440 -1.5407
C 0.9599 0.7464 -0.6388
H -2.3575 -2.8882 2.5052
N -2.4789 -1.9222 2.2402
H -0.6809 1.1381 0.7057
H 1.1229 -1.9957 -0.9915
S 1.2786 2.2334 1.5635

Frequencies (harmonic, cm-1): 57, 64, 80, 103, 177, 201, 222, 243, 275, 307, 320, 345, 370, 376, 388, 436, 456, 461, 505, 514, 568, 618, 642, 711, 739, 749, 775, 833, 879, 889, 897, 916, 950, 979, 1024, 1080, 1082, 1096, 1104, 1132, 1174, 1191, 1200, 1203, 1236, 1244, 1263, 1293, 1315, 1320, 1357, 1366, 1380, 1386, 1410, 1414, 1478, 1485, 1498, 1592, 3031, 3044, 3048, 3052, 3074, 3093, 3098, 3103, 3114, 3119, 3533, 3653
Zero-point energy: 528 kJ/mol
Entropy at 298.15 K (vibrations below 60 cm^-1 counted as 60): 484.4 J/(mol K)
Rotational constants (GHz): 1.142, 0.305, 0.280

CN[C@]1(SC)[C@H](NC(=O)C[P@@](C)COC(F)(F)F)C[C@H]1S, C11H20F3N2O2PS2

41
CN[C@]1(SC)[C@H](NC(=O)C[P@@](C)COC(F)(F)F)C[C@H]1S C11H20F3N2O2PS2
C -1.9541 -0.0973 -2.8760
F -2.8050 -0.3431 -1.8952
F -1.7113 1.2227 -2.8935
H 0.2934 3.1664 1.1776
C 0.2028 -0.6212 -3.6322
C -0.5842 2.6673 1.5935
N 1.2905 1.2567 2.3887
H -1.5744 -1.6053 3.9613
H -0.4752 -1.4919 2.5752
C 1.8256 0.0042 2.9108
C -1.3886 -1.1021 3.0154
C 1.0749 -3.0958 -2.6243
H 1.3352 -0.3143 3.8359
N 0.4979 0.5654 -0.2793
H 2.8880 0.1361 3.1038
H 3.0114 -1.2178 -1.1426
C -0.1099 1.2716 2.0837
H 1.7061 -0.7800 2.1658
F -2.5527 -0.3848 -4.0372
H 2.5216 0.3447 -1.7884
S -1.3130 3.8837 2.6921
S -1.2378 0.6626 3.3987
H 1.4666 2.0026 3.0525
H -2.3355 3.1182 3.0941
C 2.1664 -0.6585 -1.5456
H -2.4326 1.8359 0.7694
H 0.4095 0.4451 -3.7352
H -1.3612 2.4502 -0.5082
H -2.2220 -1.2885 2.3430
O 0.7459 -1.6513 0.1010
C 1.0855 -0.6388 -0.4940
H 0.6590 -3.5896 -3.5026
O -0.8518 -0.8219 -2.6699
H -1.1008 -0.2262 0.7034
H 0.3167 -2.9958 -1.8531
C -0.5596 0.7123 0.6814
H 1.8902 -3.7095 -2.2443
C -1.3972 1.9930 0.4777
H -0.1185 -1.0082 -4.6003
P 1.7559 -1.4847 -3.1558
H 0.9424 1.3877 -0.6472

Frequencies (harmonic, cm-1): 12, 25, 29, 39, 43, 51, 76, 91, 114, 120, 127, 144, 149, 163, 170, 174, 206, 219, 226, 232, 240, 258, 262, 280, 301, 317, 320, 369, 403, 411, 436, 442, 447, 472, 502, 562, 582, 604, 623, 664, 666, 694, 726, 730, 771, 776, 778, 791, 832, 845, 866, 888, 923, 926, 946, 952, 958, 974, 981, 1012, 1021, 1048, 1065, 1075, 1127, 1147, 1160, 1182, 1193, 1206, 1223, 1228, 1252, 1259, 1268, 1274, 1284, 1290, 1303, 1330, 1332, 1360, 1372, 1382, 1453, 1457, 1464, 1471, 1476, 1482, 1485, 1486, 1496, 1507, 1542, 1550, 1722, 2692, 3005, 3044, 3048, 3050, 3053, 3059, 3084, 3096, 3107, 3108, 3127, 3136, 3140, 3146, 3160, 3160, 3161, 3503, 3643
Zero-point energy: 834 kJ/mol
Entropy at 298.15 K (vibrations below 60 cm^-1 counted as 60): 700.6 J/(mol K)
Rotational constants (GHz): 0.353, 0.155, 0.130

CN[C@]1(SC)[C@H](S)C[C@@H]1NC(=O)C[P@](C)COC(F)(F)F, C11H20F3N2O2PS2

41
CN[C@]1(SC)[C@H](S)C[C@@H]1NC(=O)C[P@](C)COC(F)(F)F C11H20F3N2O2PS2
H -2.2400 1.9103 4.0904
H -4.0619 3.0327 2.7439
H -1.1746 0.7469 4.8926
H -1.8719 3.2797 1.6436
F 5.4946 -0.7792 -0.7551
H -1.2813 -1.5014 0.6867
O 1.3488 1.0583 -1.6237
H 0.7428 -0.5360 -3.6644
O 4.2374 -2.1761 -1.9505
H -1.8627 -1.4500 2.3396
H 3.1910 -0.4109 -1.5511
H -2.4681 0.1643 3.8340
H -2.9458 -1.9820 1.0344
C 3.1873 -1.2344 -2.2617
H -1.5353 -0.1569 -1.2180
H 3.3332 -0.8430 -3.2686
N -0.7504 0.4435 -1.0315
C -2.1534 -1.2844 1.2990
C -2.0594 2.5368 -0.3993
F 5.8509 -0.9456 -2.8638
C 5.4466 -1.6292 -1.7871
H -3.4856 0.2656 1.5238
C -0.9534 1.5057 -0.0952
S -0.5428 0.9956 2.6311
C 0.3966 0.3036 -1.7475
H 0.0083 1.9782 0.0886
H 0.4908 -2.7772 -0.1124
C -2.4231 2.5216 1.0946
P 1.6263 -2.2202 -2.1885
H -0.5471 -1.3479 -2.7834
H 2.2421 -2.8529 0.0407
C -1.7333 0.9536 3.9833
C 1.4190 -2.2666 -0.3664
N -2.6241 0.0676 1.0296
C -1.6925 1.1452 1.2299
H -2.8470 2.0834 -0.9998
S -4.1800 2.6719 1.4613
H -1.7614 3.4876 -0.8315
F 6.3150 -2.5999 -1.5608
C 0.4334 -0.8819 -2.6775
H 1.4310 -1.2764 0.0907

Frequencies (harmonic, cm-1): 10, 19, 23, 30, 40, 55, 65, 88, 102, 104, 130, 136, 147, 160, 172, 178, 188, 212, 216, 231, 234, 237, 252, 263, 288, 296, 321, 334, 388, 437, 439, 451, 472, 520, 539, 600, 606, 609, 625, 658, 666, 694, 719, 739, 762, 772, 788, 815, 830, 849, 878, 888, 898, 926, 940, 956, 962, 970, 972, 1006, 1028, 1071, 1081, 1112, 1124, 1133, 1156, 1180, 1193, 1199, 1210, 1228, 1240, 1246, 1260, 1265, 1286, 1293, 1299, 1306, 1324, 1355, 1366, 1374, 1457, 1460, 1468, 1475, 1478, 1482, 1485, 1489, 1493, 1506, 1531, 1543, 1728, 2703, 3020, 3030, 3041, 3053, 3063, 3074, 3097, 3110, 3118, 3122, 3124, 3125, 3128, 3139, 3139, 3145, 3149, 3509, 3629
Zero-point energy: 833 kJ/mol
Entropy at 298.15 K (vibrations below 60 cm^-1 counted as 60): 709.2 J/(mol K)
Rotational constants (GHz): 0.499, 0.091, 0.088